## Proton affinities, computed (isolated molecules, 298.15 K, machine-learned potential, ±2 kJ/mol)

### CS(=O)C1C=CCOO1

ion formed: atom | proton affinity (kJ/mol)
- CS(=[OH+])C1C=CCOO1: O | 896.3

### C=CC=C(C=O)CN

- C=CC=C(C=O)C[NH3+]: N | 939.6